Computed tautomers (gas phase, 298.15 K, ±0.4 kcal/mol)

tautomer A	tautomer B	ΔH (A to B) (kcal/mol)	ΔG (A to B) (kcal/mol)
C#CC(CN(C)C)N=O	C#CC(CN(C)C)=NO	-18.2	-17.7
C#CCCC(C)N=O	C#CCCC(C)=NO	-17.6	-17.7
C=C(C)C(C)N=O	C=C(C)C(C)=NO	-20.3	-19.9
C=C(C)C(CC#N)N=O	C=C(C)C(CC#N)=NO	-19.1	-18.4